**Geometry and vibrations (computed, gas phase, Å, at the energy minimum)**

CCCC(C)(C)O, C6H14O

21
C6H14O
C 0.1241 -0.1771 -0.5835
H -0.4631 -0.0108 -1.4944
H -0.0283 3.1355 0.3596
H 0.4761 -1.7897 0.7957
C -0.1578 0.9863 0.3702
C 0.2184 2.3020 -0.2962
H -2.0473 1.1845 -0.0841
H -0.3260 2.4252 -1.2347
H -0.7496 -2.4543 -1.9271
O -1.5476 1.0094 0.7170
H 0.2137 -0.0397 2.2289
C -0.1946 -1.5599 -0.0338
C 0.5753 0.8330 1.6901
H 0.4057 1.7112 2.3110
H 1.1746 -0.1337 -0.8865
H 1.6463 0.7241 1.5210
H -1.2064 -1.5557 0.3734
H 0.9476 -2.6616 -1.5095
H -0.2825 -3.6254 -0.6966
H 1.2845 2.3349 -0.5205
C -0.0630 -2.6380 -1.1001

Vibrational wavenumbers, cm⁻¹: 78, 111, 178, 231, 251, 259, 293, 323, 351, 352, 415, 462, 544, 750, 779, 868, 902, 944, 956, 980, 1012, 1068, 1087, 1115, 1166, 1227, 1248, 1278, 1322, 1338, 1379, 1406, 1410, 1417, 1429, 1477, 1490, 1497, 1503, 1506, 1508, 1518, 1519, 2999, 3028, 3032, 3045, 3046, 3048, 3084, 3103, 3109, 3113, 3122, 3127, 3138, 3821
Zero-point energy: 5.254 eV
Entropy at 298.15 K (vibrations below 60 cm^-1 counted as 60): 383.5 J/(mol K)
Rotational constants (GHz): 4.301, 1.448, 1.413

COc1ccc([C@H]2NC(=O)[C@H]2C(F)F)cc1, C11H11F2NO2

27
C11H11F2NO2
F -1.8244 0.8741 3.5772
N -1.5355 2.5259 -0.1576
C -2.2073 2.5299 1.0339
H -1.8090 2.8393 -1.0744
H 3.2190 -0.9296 -0.3515
C 1.1249 -3.7332 -2.1388
C -0.2448 2.0947 0.3788
H -1.5687 0.0969 -0.9526
H 0.5190 2.8709 0.3250
C 2.1729 -0.6889 -0.4742
H 2.3024 1.2144 0.4788
C -0.9371 2.0735 1.7835
H 0.6817 -3.3519 -3.0601
F 0.2271 0.4314 2.9669
H -1.3651 -0.0688 1.8881
O 1.9465 -2.7587 -1.5242
H -0.5645 2.8296 2.4721
C -1.0102 0.7576 2.5014
H 0.3338 -4.0624 -1.4635
C -0.0069 -1.3296 -1.2838
C 1.6514 0.5056 -0.0171
C 1.3430 -1.6165 -1.1099
C -0.5178 -0.1192 -0.8128
H -0.6669 -2.0248 -1.7785
H 1.7759 -4.5693 -2.3692
C 0.2953 0.8068 -0.1749
O -3.3348 2.8024 1.3373

Vibrational wavenumbers, cm⁻¹: 30, 37, 45, 70, 96, 124, 163, 173, 236, 265, 282, 308, 353, 367, 418, 435, 451, 492, 531, 558, 583, 604, 642, 688, 736, 763, 808, 830, 831, 852, 944, 960, 980, 994, 1015, 1031, 1081, 1101, 1127, 1131, 1157, 1179, 1183, 1192, 1197, 1214, 1234, 1279, 1290, 1300, 1332, 1340, 1383, 1390, 1392, 1452, 1458, 1480, 1507, 1517, 1557, 1631, 1666, 1863, 3024, 3066, 3093, 3106, 3118, 3162, 3175, 3183, 3209, 3221, 3619
Zero-point energy: 5.660 eV
Entropy at 298.15 K (vibrations below 60 cm^-1 counted as 60): 506.8 J/(mol K)
Rotational constants (GHz): 1.007, 0.287, 0.265

CSC[C@H]1SCC[C@@H](C(C)=O)C[C@H]1C[N+](=O)[O-], C11H19NO3S2

36
C11H19NO3S2
S -0.3891 3.8148 0.3182
H -1.4132 2.6094 2.1212
C 1.4246 -3.4809 -1.1909
H 1.7908 4.4724 0.9172
H -2.3233 2.5243 0.6261
O -1.9003 -0.1681 -3.4825
H -0.8815 -1.3251 -0.9791
H 1.0990 -4.2175 -0.4550
H -2.4491 0.5596 -1.2914
C -1.3195 2.4483 1.0477
H 2.2153 -3.9108 -1.7973
O -0.3001 1.2969 -3.5043
C 1.9467 -2.2614 -0.4723
C 1.1787 3.6133 1.1800
C -0.6228 -1.2927 2.2537
H 1.0249 3.6056 2.2576
H -1.1860 -1.9406 2.9252
H 0.1936 0.9892 1.3914
H 0.5301 -0.7614 -1.8497
C 0.9303 -1.3456 0.1928
H 0.5621 -3.2377 -1.8106
S -1.8519 -0.1567 1.5650
N -1.2303 0.7149 -2.9678
C -1.5466 1.1020 -1.5609
H -0.5540 -2.8073 0.7391
H 1.5330 -0.5756 0.6800
C 0.1429 -2.1372 1.2469
O 3.1322 -2.0186 -0.4138
C 0.0224 -0.7193 -0.8826
H 0.0630 -0.7051 2.8668
H 0.4593 1.3886 -0.9267
H -1.7137 2.1754 -1.5866
H 1.6986 2.7089 0.8697
H 0.8387 -2.7635 1.8141
C -0.3782 0.7429 -0.6505
C -0.7266 1.0585 0.8094

Vibrational wavenumbers, cm⁻¹: 39, 42, 43, 45, 72, 80, 93, 117, 127, 136, 151, 178, 192, 204, 230, 254, 259, 299, 332, 339, 378, 439, 474, 502, 526, 539, 562, 599, 652, 687, 713, 722, 761, 778, 804, 838, 853, 880, 907, 920, 951, 975, 986, 996, 1013, 1032, 1057, 1070, 1080, 1098, 1119, 1142, 1184, 1195, 1221, 1234, 1251, 1266, 1286, 1296, 1307, 1322, 1336, 1344, 1354, 1360, 1371, 1382, 1395, 1399, 1413, 1420, 1466, 1470, 1474, 1478, 1480, 1485, 1490, 1491, 1497, 1609, 1768, 3016, 3028, 3039, 3041, 3045, 3046, 3050, 3052, 3064, 3073, 3080, 3092, 3103, 3105, 3115, 3124, 3147, 3164, 3166
Zero-point energy: 8.113 eV
Entropy at 298.15 K (vibrations below 60 cm^-1 counted as 60): 598.8 J/(mol K)
Rotational constants (GHz): 0.407, 0.285, 0.234

ClN1CCCO1, C3H6ClNO

12
C3H6ClNO
H -0.5306 -0.6952 -1.6696
H 1.7192 0.0104 -1.2865
Cl -0.0333 -0.0559 2.4411
N -0.0989 1.0919 1.0356
O 1.1130 1.0179 0.3715
H 1.7156 -0.9565 0.2087
C -1.0478 0.5046 0.0705
H -1.9518 0.2023 0.5867
H -0.5009 -1.5832 -0.1419
C 1.1700 -0.2205 -0.3786
H -1.2696 1.3134 -0.6240
C -0.2849 -0.6291 -0.6135

Vibrational wavenumbers, cm⁻¹: 118, 182, 354, 380, 558, 695, 758, 845, 878, 922, 932, 951, 1040, 1059, 1146, 1218, 1247, 1257, 1324, 1338, 1378, 1489, 1505, 1527, 3078, 3081, 3096, 3135, 3153, 3170
Zero-point energy: 2.592 eV
Entropy at 298.15 K (vibrations below 60 cm^-1 counted as 60): 320.4 J/(mol K)
Rotational constants (GHz): 4.989, 2.509, 2.290

O=C(Nc1cnncn1)c1ccccn1, C9H7N5O

22
C9H7N5O
H 2.1288 3.2808 0.2663
C -0.6703 -3.1179 -0.2371
C 0.0987 4.0024 0.2903
N 0.8015 1.7188 0.1433
C 0.4319 -2.2449 -0.1554
N 1.6653 -2.7218 -0.1801
N 0.7531 -4.9166 -0.3697
H -2.0220 4.3583 0.2904
N -0.4894 -4.4236 -0.3433
C -1.5399 2.2684 0.1534
C 1.7523 -4.0501 -0.2861
O -1.9265 -0.5252 -0.0505
H 0.3814 5.0421 0.3606
H 1.2171 -0.3663 -0.0018
C 1.0800 3.0185 0.2358
H -2.5539 1.9003 0.1156
H -1.6849 -2.7577 -0.2187
H 2.7461 -4.4744 -0.3086
C -0.4863 1.3650 0.1024
N 0.3412 -0.8725 -0.0497
C -0.7889 -0.1027 -0.0067
C -1.2353 3.6192 0.2496

Vibrational wavenumbers, cm⁻¹: 42, 49, 88, 93, 157, 216, 225, 296, 358, 380, 410, 447, 481, 558, 616, 629, 674, 705, 730, 753, 767, 804, 832, 888, 915, 929, 940, 992, 992, 1009, 1016, 1025, 1062, 1063, 1113, 1139, 1158, 1166, 1250, 1270, 1308, 1324, 1334, 1368, 1467, 1482, 1502, 1538, 1583, 1610, 1621, 1642, 1765, 3186, 3200, 3205, 3216, 3226, 3253, 3534
Zero-point energy: 4.377 eV
Entropy at 298.15 K (vibrations below 60 cm^-1 counted as 60): 448.9 J/(mol K)
Rotational constants (GHz): 2.136, 0.287, 0.253